Geometry, calculated (isolated molecules, Å, at the energy minimum)

**C=CCC(=O)CC(=O)c1ccc([N+](=O)[O-])cc1, C12H11NO4**

Rotational constants (GHz): 0.902, 0.253, 0.242

28
C=CCC(=O)CC(=O)c1ccc([N+](=O)[O-])cc1 C12H11NO4
C 1.838 -0.632 -2.129
C 0.728 -0.158 -2.690
C 0.436 1.308 -2.867
C -0.748 1.666 -1.990
O -1.879 1.357 -2.286
C -0.442 2.396 -0.688
C 0.559 1.637 0.164
O 1.725 1.971 0.194
C 0.078 0.456 0.944
C 0.976 -0.167 1.814
C 0.588 -1.278 2.543
C -0.705 -1.754 2.378
N -1.123 -2.938 3.145
O -0.299 -3.448 3.888
O -2.268 -3.335 2.991
C -1.617 -1.164 1.520
C -1.218 -0.043 0.801
H 2.615 0.031 -1.771
H 1.993 -1.695 -2.016
H -0.049 -0.835 -3.023
H 1.309 1.901 -2.601
H 0.151 1.514 -3.899
H 0.023 3.350 -0.933
H -1.379 2.561 -0.161
H 1.975 0.235 1.902
H 1.258 -1.776 3.226
H -2.608 -1.577 1.423
H -1.918 0.419 0.120

**FC(F)(F)N1CCN(C(F)(F)F)CC1, C6H8F6N2**

Rotational constants (GHz): 1.802, 0.319, 0.303

22
FC(F)(F)N1CCN(C(F)(F)F)CC1 C6H8F6N2
F -2.984 -1.392 0.710
C -2.256 -1.548 -0.420
F -3.038 -1.157 -1.425
F -2.035 -2.855 -0.545
N -1.049 -0.837 -0.424
C -0.109 -1.284 0.606
C 1.228 -0.615 0.373
N 1.049 0.837 0.424
C 2.255 1.548 0.421
F 3.039 1.155 1.423
F 2.983 1.397 -0.711
F 2.034 2.855 0.550
C 0.109 1.283 -0.606
C -1.228 0.615 -0.373
H 0.009 -2.361 0.532
H -0.474 -1.031 1.608
H 1.627 -0.928 -0.599
H 1.922 -0.912 1.154
H 0.474 1.030 -1.608
H -0.008 2.361 -0.533
H -1.922 0.912 -1.155
H -1.628 0.928 0.598

**FC(F)(F)c1cccc(OCC2CC2)c1, C11H11F3O**

Rotational constants (GHz): 1.109, 0.283, 0.239

26
FC(F)(F)c1cccc(OCC2CC2)c1 C11H11F3O
F -1.342 1.812 3.094
C -0.110 2.323 2.980
F 0.393 2.428 4.213
F -0.255 3.572 2.511
C 0.761 1.496 2.081
C 2.125 1.432 2.313
C 2.921 0.704 1.430
C 2.359 0.058 0.344
C 0.981 0.132 0.118
O 0.528 -0.533 -0.971
C -0.864 -0.446 -1.259
C -1.124 -1.211 -2.512
C -2.479 -1.836 -2.692
C -1.278 -2.699 -2.426
C 0.174 0.854 0.990
H 2.560 1.937 3.162
H 3.987 0.643 1.594
H 2.964 -0.510 -0.348
H -1.441 -0.873 -0.432
H -1.146 0.605 -1.372
H -0.644 -0.817 -3.397
H -2.899 -1.842 -3.685
H -3.198 -1.712 -1.896
H -1.187 -3.146 -1.447
H -0.893 -3.296 -3.237
H -0.892 0.925 0.846

**O=C(Nc1ccccc1)[C@H]1CCCCN1, C12H16N2O**

Rotational constants (GHz): 1.809, 0.269, 0.238

31
O=C(Nc1ccccc1)[C@H]1CCCCN1 C12H16N2O
O -1.439 -1.018 -1.122
C -0.486 -0.508 -0.560
N -0.148 -0.693 0.744
C -0.775 -1.492 1.712
C -1.956 -2.197 1.475
C -2.509 -2.958 2.500
C -1.909 -3.029 3.751
C -0.732 -2.323 3.980
C -0.168 -1.561 2.969
C 0.491 0.397 -1.309
C -0.186 1.125 -2.463
C 0.846 1.955 -3.220
C 1.605 2.880 -2.273
C 2.195 2.095 -1.106
N 1.195 1.297 -0.391
H 0.681 -0.184 1.021
H -2.422 -2.145 0.505
H -3.424 -3.502 2.310
H -2.350 -3.625 4.536
H -0.250 -2.367 4.946
H 0.749 -1.014 3.148
H 1.253 -0.273 -1.726
H -0.968 1.774 -2.056
H -0.676 0.404 -3.114
H 0.363 2.531 -4.010
H 1.556 1.281 -3.708
H 0.921 3.638 -1.879
H 2.398 3.410 -2.803
H 2.676 2.761 -0.391
H 2.959 1.405 -1.472
H 0.511 1.935 0.006

**CCSCc1ccc(N)cc1, C9H13NS**

Rotational constants (GHz): 1.954, 0.519, 0.470

24
CCSCc1ccc(N)cc1 C9H13NS
C 1.410 2.064 -2.123
C 1.370 2.122 -0.606
S -0.142 2.845 0.065
C -1.344 1.552 -0.370
C -0.996 0.199 0.174
C -0.985 -0.042 1.549
C -0.645 -1.285 2.057
C -0.290 -2.331 1.199
N -0.001 -3.599 1.710
C -0.295 -2.098 -0.174
C -0.644 -0.847 -0.673
H 2.366 1.666 -2.464
H 0.626 1.416 -2.514
H 1.273 3.055 -2.551
H 1.501 1.131 -0.169
H 2.168 2.757 -0.223
H -2.283 1.916 0.047
H -1.461 1.509 -1.452
H -1.234 0.762 2.230
H -0.652 -1.453 3.126
H 0.577 -4.163 1.110
H 0.355 -3.591 2.652
H -0.030 -2.897 -0.855
H -0.644 -0.688 -1.745

**C=CC[C@H](C=O)/C=C/C(=O)O, C8H10O3**

Rotational constants (GHz): 2.032, 0.455, 0.407

21
C=CC[C@H](C=O)/C=C/C(=O)O C8H10O3
C -0.428 -0.398 3.589
C -0.363 0.561 2.668
C -0.831 0.387 1.255
C 0.326 0.423 0.252
C 0.974 1.796 0.169
O 0.520 2.793 0.671
C -0.126 0.064 -1.131
C 0.455 -0.861 -1.897
C -0.060 -1.132 -3.256
O -0.999 -0.589 -3.778
O 0.665 -2.091 -3.870
H -0.071 -0.235 4.596
H -0.849 -1.369 3.362
H 0.057 1.526 2.923
H -1.349 -0.567 1.156
H -1.534 1.180 0.994
H 1.111 -0.277 0.554
H 1.907 1.832 -0.421
H -0.975 0.608 -1.535
H 1.301 -1.442 -1.559
H 0.269 -2.210 -4.742